**Computed bonds broken and formed (gas phase, 298.15 K, bond dissociation enthalpies in kJ/mol, ±1.8 kJ/mol)**

C=CC(Cl)C=O + water, O → C=CC(O)(Cl)C=O + hydrogen, [H][H]: ΔH 54.4 kJ/mol
  broken: C-H in C=CC(Cl)C=O 318.7, O-H in water, O 496.4
  formed: C-O in C=CC(O)(Cl)C=O 325.3, H-H in hydrogen, [H][H] 435.4